Bonds broken and formed (computed, gas phase, 298.15 K, bond dissociation enthalpies in kcal/mol, from a machine-learned potential, ±0.5 kcal/mol):

CC(=O)CCCS + ammonia, N → acetamide, CC(N)=O + CCCS: ΔH -7.7 kcal/mol
  broken: C-C in CC(=O)CCCS 84.5, N-H in ammonia, N 107.2
  formed: C-N in acetamide, CC(N)=O 98.0, C-H in CCCS 101.4